## Computed enthalpies of isomers of C10H10FNO4 (isolated molecules, 298.15 K, ±3 kJ/mol)

{"isomer": "CC(=O)OC[C@@H](F)c1ccc([N+](=O)[O-])cc1", "relative_enthalpy_kj_per_mol": 293}
{"isomer": "CC(=O)O[C@@H](Cc1ccc(F)cc1)[N+](=O)[O-]", "relative_enthalpy_kj_per_mol": 285}
{"isomer": "NC(=O)COC(=O)OCc1ccc(F)cc1", "relative_enthalpy_kj_per_mol": 0}